Calculated geometry and vibrations (gas phase, Å, at the energy minimum)

C[C@@H]1C[C@@](C)(/C=N\c2cccnc2)CN1, C12H17N3

Vibrational wavenumbers, cm⁻¹: 25, 48, 59, 75, 151, 163, 218, 234, 253, 265, 322, 334, 365, 403, 416, 437, 489, 524, 552, 582, 603, 632, 721, 739, 762, 805, 822, 839, 885, 915, 926, 933, 952, 957, 964, 994, 997, 1011, 1038, 1059, 1060, 1080, 1122, 1128, 1142, 1177, 1202, 1204, 1228, 1238, 1256, 1265, 1298, 1311, 1326, 1357, 1388, 1389, 1402, 1419, 1426, 1446, 1451, 1496, 1498, 1500, 1505, 1506, 1509, 1518, 1612, 1627, 1716, 2936, 2979, 3034, 3035, 3048, 3079, 3098, 3102, 3111, 3113, 3121, 3127, 3168, 3180, 3192, 3208, 3529
Zero-point energy: 173.4 kcal/mol
Entropy at 298.15 K (vibrations below 60 cm^-1 counted as 60): 488.1 J/(mol K)
Rotational constants (GHz): 1.233, 0.360, 0.335

32
C[C@@H]1C[C@@](C)(/C=N\c2cccnc2)CN1
C 3.274 2.365 -0.394
C 1.874 1.856 -0.127
C 1.754 0.959 1.111
C 0.689 -0.116 0.748
C 1.366 -1.487 0.626
C -0.357 -0.201 1.836
N -1.597 -0.482 1.789
C -2.254 -0.803 0.588
C -2.201 -2.081 0.043
C -2.932 -2.343 -1.108
C -3.696 -1.327 -1.667
N -3.783 -0.103 -1.135
C -3.088 0.136 -0.026
C 0.195 0.361 -0.630
N 1.397 0.970 -1.187
H 3.622 2.986 0.431
H 3.956 1.525 -0.514
H 3.306 2.966 -1.303
H 1.194 2.713 -0.001
H 1.473 1.536 1.992
H 2.712 0.480 1.322
H 2.152 -1.427 -0.125
H 1.813 -1.785 1.575
H 0.651 -2.252 0.325
H 0.031 -0.018 2.839
H -1.606 -2.848 0.518
H -2.912 -3.322 -1.565
H -4.270 -1.499 -2.567
H -3.178 1.126 0.405
H -0.617 1.090 -0.503
H -0.168 -0.450 -1.258
H 1.198 1.477 -2.040

C[C@@H]1C[C@](C)(/C=N/c2cccnc2)CN1, C12H17N3

Vibrational wavenumbers, cm⁻¹: 28, 37, 65, 88, 124, 200, 210, 232, 257, 260, 280, 308, 358, 416, 424, 438, 465, 483, 550, 596, 620, 637, 652, 724, 809, 822, 830, 855, 874, 914, 916, 929, 931, 959, 973, 984, 999, 1014, 1039, 1059, 1069, 1086, 1127, 1132, 1147, 1160, 1190, 1214, 1230, 1254, 1263, 1276, 1300, 1325, 1343, 1357, 1359, 1381, 1398, 1414, 1415, 1449, 1481, 1487, 1497, 1502, 1503, 1508, 1510, 1513, 1614, 1631, 1692, 3007, 3026, 3028, 3029, 3034, 3058, 3094, 3101, 3111, 3113, 3115, 3122, 3163, 3180, 3193, 3210, 3480
Zero-point energy: 173.3 kcal/mol
Entropy at 298.15 K (vibrations below 60 cm^-1 counted as 60): 489.7 J/(mol K)
Rotational constants (GHz): 1.173, 0.332, 0.287

32
C[C@@H]1C[C@](C)(/C=N/c2cccnc2)CN1
C 1.098 2.353 -2.008
C 1.735 0.988 -1.861
C 0.751 -0.192 -2.077
C 0.978 -1.149 -0.895
C 1.055 -2.618 -1.290
C -0.043 -0.969 0.188
N -0.743 0.089 0.311
C -1.650 0.160 1.386
C -1.719 1.320 2.151
C -2.628 1.370 3.196
C -3.455 0.275 3.422
N -3.427 -0.830 2.674
C -2.541 -0.876 1.679
C 2.322 -0.623 -0.315
N 2.316 0.814 -0.521
H 0.257 2.446 -1.319
H 0.722 2.496 -3.021
H 1.820 3.140 -1.795
H 2.557 0.894 -2.574
H 0.953 -0.704 -3.018
H -0.279 0.160 -2.094
H 0.117 -2.961 -1.728
H 1.275 -3.249 -0.427
H 1.845 -2.764 -2.025
H -0.103 -1.774 0.932
H -1.065 2.150 1.925
H -2.704 2.246 3.824
H -4.176 0.287 4.228
H -2.551 -1.766 1.061
H 3.142 -1.064 -0.889
H 2.471 -0.875 0.735
H 1.671 1.226 0.146

C[C@@H]1C[C@](C)(/C=N\c2cccnc2)CN1, C12H17N3

Vibrational wavenumbers, cm⁻¹: 30, 44, 58, 73, 140, 187, 216, 238, 248, 256, 301, 343, 395, 404, 416, 443, 477, 524, 553, 592, 606, 633, 708, 725, 776, 802, 823, 842, 881, 911, 925, 928, 945, 952, 970, 981, 995, 1017, 1038, 1058, 1062, 1086, 1127, 1133, 1143, 1169, 1197, 1207, 1213, 1234, 1249, 1261, 1292, 1319, 1327, 1358, 1387, 1391, 1412, 1420, 1435, 1443, 1451, 1492, 1498, 1501, 1506, 1507, 1510, 1523, 1611, 1628, 1711, 2934, 2968, 3035, 3036, 3052, 3075, 3090, 3101, 3106, 3112, 3122, 3149, 3171, 3180, 3194, 3209, 3532
Zero-point energy: 173.4 kcal/mol
Entropy at 298.15 K (vibrations below 60 cm^-1 counted as 60): 488.1 J/(mol K)
Rotational constants (GHz): 1.378, 0.339, 0.312

32
C[C@@H]1C[C@](C)(/C=N\c2cccnc2)CN1
C -2.481 -0.740 2.973
C -1.120 -0.231 2.552
C -0.979 0.029 1.051
C 0.528 -0.218 0.727
C 1.241 1.039 0.236
C 0.646 -1.415 -0.199
N 0.668 -1.504 -1.469
C 0.488 -0.398 -2.314
C 1.515 0.031 -3.150
C 1.273 1.097 -4.002
C 0.009 1.678 -4.015
N -0.999 1.247 -3.253
C -0.755 0.228 -2.429
C 1.092 -0.656 2.097
N -0.067 -1.221 2.769
H -3.252 -0.003 2.752
H -2.510 -0.945 4.043
H -2.713 -1.661 2.440
H -0.896 0.702 3.092
H -1.612 -0.676 0.511
H -1.283 1.036 0.767
H 0.797 1.447 -0.667
H 2.295 0.839 0.036
H 1.184 1.804 1.012
H 0.712 -2.366 0.331
H 2.478 -0.459 -3.113
H 2.048 1.472 -4.654
H -0.208 2.513 -4.668
H -1.586 -0.119 -1.827
H 1.895 -1.388 2.004
H 1.491 0.227 2.614
H 0.103 -1.389 3.752

O=C(CCCO)OC[SiH3], C5H12O3Si

Vibrational wavenumbers, cm⁻¹: 18, 53, 101, 102, 132, 149, 193, 237, 284, 318, 382, 445, 508, 516, 594, 623, 663, 768, 842, 866, 912, 924, 939, 958, 960, 968, 1018, 1045, 1109, 1129, 1186, 1226, 1247, 1249, 1300, 1316, 1379, 1392, 1418, 1446, 1463, 1481, 1485, 1526, 1782, 2260, 2268, 2274, 3018, 3050, 3051, 3055, 3076, 3098, 3100, 3105, 3798
Zero-point energy: 105.5 kcal/mol
Entropy at 298.15 K (vibrations below 60 cm^-1 counted as 60): 441.6 J/(mol K)
Rotational constants (GHz): 3.387, 0.542, 0.527

21
O=C(CCCO)OC[SiH3]
O 0.992 1.030 0.551
C -0.017 0.421 0.291
C -0.644 -0.652 1.142
C 0.271 -1.137 2.256
C 1.321 -2.124 1.771
O 2.040 -1.663 0.640
O -0.752 0.655 -0.808
C -0.233 1.679 -1.684
Si -1.430 1.843 -3.125
H -1.560 -0.222 1.550
H -0.950 -1.469 0.487
H 0.756 -0.276 2.719
H -0.323 -1.626 3.030
H 2.003 -2.365 2.592
H 0.841 -3.051 1.456
H 2.246 -0.734 0.777
H -0.131 2.613 -1.131
H 0.767 1.395 -2.015
H -2.750 2.274 -2.630
H -1.556 0.550 -3.820
H -0.891 2.859 -4.049

c1ccc2c3c(ccc2c1)CC[C@@H](/N=N/C1CCCCC1)C3, C20H24N2

Vibrational wavenumbers, cm⁻¹: 10, 31, 40, 61, 80, 96, 136, 170, 185, 210, 214, 228, 262, 301, 339, 356, 384, 410, 418, 423, 436, 459, 490, 500, 512, 520, 534, 542, 573, 624, 647, 670, 692, 748, 757, 784, 802, 815, 824, 857, 862, 874, 875, 890, 907, 922, 927, 944, 968, 979, 983, 991, 997, 1021, 1048, 1050, 1068, 1069, 1092, 1093, 1106, 1121, 1122, 1138, 1160, 1163, 1173, 1194, 1200, 1208, 1212, 1237, 1258, 1274, 1283, 1289, 1290, 1297, 1308, 1329, 1333, 1340, 1355, 1372, 1384, 1387, 1388, 1389, 1395, 1399, 1401, 1415, 1428, 1465, 1481, 1487, 1488, 1492, 1494, 1499, 1502, 1509, 1512, 1553, 1607, 1624, 1645, 1671, 3018, 3018, 3018, 3020, 3022, 3026, 3028, 3029, 3033, 3040, 3070, 3072, 3076, 3078, 3079, 3081, 3087, 3092, 3165, 3174, 3185, 3186, 3200, 3210
Zero-point energy: 251.7 kcal/mol
Entropy at 298.15 K (vibrations below 60 cm^-1 counted as 60): 577.4 J/(mol K)
Rotational constants (GHz): 0.671, 0.109, 0.095

46
c1ccc2c3c(ccc2c1)CC[C@@H](/N=N/C1CCCCC1)C3
C 4.548 -2.780 -3.388
C 4.418 -1.700 -2.493
C 3.224 -1.459 -1.859
C 2.094 -2.287 -2.085
C 0.839 -2.059 -1.434
C -0.212 -2.921 -1.662
C -0.054 -4.008 -2.560
C 1.126 -4.232 -3.207
C 2.235 -3.378 -2.980
C 3.475 -3.602 -3.623
C -1.549 -2.748 -0.985
C -1.471 -1.861 0.247
C -0.739 -0.581 -0.117
N -0.716 0.307 1.049
N -1.256 1.401 0.834
C -1.238 2.290 2.000
C -2.678 2.568 2.413
C -2.730 3.585 3.549
C -2.013 4.875 3.165
C -0.574 4.592 2.749
C -0.523 3.578 1.611
C 0.703 -0.885 -0.496
H 5.492 -2.960 -3.884
H 5.266 -1.057 -2.302
H 3.150 -0.629 -1.172
H -0.897 -4.669 -2.724
H 1.236 -5.065 -3.889
H 3.562 -4.438 -4.304
H -1.942 -3.731 -0.721
H -2.256 -2.316 -1.700
H -2.470 -1.628 0.616
H -0.928 -2.366 1.049
H -1.255 -0.078 -0.940
H -0.703 1.794 2.817
H -3.219 2.953 1.544
H -3.159 1.634 2.707
H -2.251 3.160 4.436
H -3.767 3.788 3.817
H -2.034 5.582 3.996
H -2.543 5.346 2.331
H -0.023 4.199 3.608
H -0.074 5.513 2.447
H -1.011 3.989 0.724
H 0.510 3.353 1.338
H 1.139 0.007 -0.948
H 1.266 -1.077 0.423

N#C[C@@H]1C[C@H](Cl)C(=O)O1, C5H4ClNO2

Vibrational wavenumbers, cm⁻¹: 75, 84, 169, 200, 256, 331, 468, 476, 541, 654, 698, 749, 790, 838, 880, 1002, 1013, 1057, 1088, 1174, 1217, 1252, 1271, 1326, 1358, 1387, 1485, 1877, 2298, 3080, 3116, 3159, 3162
Zero-point energy: 55.1 kcal/mol
Entropy at 298.15 K (vibrations below 60 cm^-1 counted as 60): 374.3 J/(mol K)
Rotational constants (GHz): 1.837, 1.357, 1.021

13
N#C[C@@H]1C[C@H](Cl)C(=O)O1
N 0.405 -0.623 -2.995
C 0.617 -0.233 -1.928
C 0.945 0.232 -0.571
C 0.504 -0.744 0.530
C -0.870 -0.225 0.894
Cl -2.147 -0.934 -0.125
C -0.783 1.259 0.558
O -1.471 2.146 0.947
O 0.268 1.459 -0.293
H 2.012 0.437 -0.535
H 1.169 -0.626 1.384
H 0.509 -1.780 0.207
H -1.157 -0.369 1.928